Computed vibrations (isolated molecules, harmonic)

OB(O)n1nnc(/N=C(/C=C\c2ccccc2)c2ncc[nH]2)n1, C13H12BN7O2:

Frequencies (harmonic, cm-1): 10, 17, 22, 40, 68, 84, 89, 118, 127, 145, 163, 194, 214, 249, 255, 299, 377, 384, 409, 425, 471, 482, 517, 528, 554, 603, 620, 625, 632, 648, 651, 656, 702, 708, 723, 729, 768, 778, 784, 790, 828, 842, 858, 892, 902, 933, 941, 986, 988, 990, 1003, 1004, 1017, 1040, 1049, 1055, 1077, 1100, 1116, 1143, 1152, 1171, 1198, 1201, 1211, 1224, 1238, 1252, 1275, 1324, 1350, 1355, 1363, 1399, 1434, 1440, 1468, 1475, 1481, 1500, 1531, 1569, 1571, 1624, 1647, 1659, 1688, 3148, 3174, 3176, 3187, 3195, 3206, 3208, 3259, 3282, 3403, 3821, 3848
Zero-point energy: 163.2 kcal/mol
Entropy at 298.15 K (vibrations below 60 cm^-1 counted as 60): 596.4 J/(mol K)
Rotational constants (GHz): 0.267, 0.229, 0.133

OB(O)n1nnc(/N=C(\C=C/c2ccccc2)c2ncc[nH]2)n1, C13H12BN7O2:

Frequencies (harmonic, cm-1): 14, 20, 34, 47, 52, 69, 83, 107, 118, 127, 145, 192, 196, 241, 265, 308, 386, 393, 411, 423, 433, 478, 521, 536, 556, 594, 615, 620, 626, 636, 648, 664, 675, 707, 713, 716, 739, 767, 772, 787, 804, 819, 859, 874, 881, 928, 938, 977, 982, 989, 997, 1006, 1017, 1041, 1049, 1053, 1087, 1102, 1104, 1110, 1151, 1172, 1186, 1201, 1210, 1212, 1238, 1247, 1259, 1326, 1333, 1359, 1381, 1419, 1435, 1440, 1470, 1481, 1485, 1525, 1534, 1561, 1579, 1622, 1639, 1653, 1686, 3153, 3172, 3176, 3178, 3188, 3197, 3207, 3261, 3285, 3653, 3836, 3842
Zero-point energy: 163.0 kcal/mol
Entropy at 298.15 K (vibrations below 60 cm^-1 counted as 60): 604.6 J/(mol K)
Rotational constants (GHz): 0.513, 0.138, 0.119

OB(O)n1nnc(/N=C(\C=C\c2ccccc2)c2ncc[nH]2)n1, C13H12BN7O2:

Frequencies (harmonic, cm-1): 13, 22, 32, 47, 47, 67, 78, 112, 120, 128, 162, 186, 211, 222, 270, 278, 300, 385, 408, 415, 434, 484, 493, 539, 558, 613, 616, 626, 632, 641, 650, 652, 688, 700, 718, 743, 744, 767, 778, 785, 823, 855, 866, 878, 890, 935, 937, 982, 991, 998, 1006, 1017, 1024, 1040, 1050, 1052, 1092, 1103, 1106, 1121, 1174, 1183, 1193, 1202, 1212, 1238, 1245, 1265, 1305, 1338, 1347, 1360, 1371, 1388, 1432, 1439, 1470, 1478, 1484, 1515, 1533, 1562, 1576, 1619, 1628, 1649, 1671, 3177, 3182, 3190, 3192, 3200, 3209, 3219, 3262, 3288, 3647, 3835, 3842
Zero-point energy: 163.3 kcal/mol
Entropy at 298.15 K (vibrations below 60 cm^-1 counted as 60): 608.9 J/(mol K)
Rotational constants (GHz): 0.274, 0.153, 0.100

CC(=O)[C@@H]1CCC[C@@H](OCc2ccnc(F)c2)N1P(C)C, C15H22FN2O2P:

Frequencies (harmonic, cm-1): 12, 23, 36, 62, 68, 78, 102, 112, 122, 132, 185, 200, 206, 214, 227, 228, 241, 254, 260, 282, 295, 321, 372, 386, 408, 441, 455, 477, 480, 514, 556, 567, 584, 605, 634, 665, 693, 707, 722, 747, 774, 793, 824, 849, 862, 867, 873, 881, 917, 920, 948, 962, 963, 993, 1002, 1006, 1010, 1031, 1037, 1084, 1087, 1119, 1128, 1132, 1170, 1172, 1194, 1203, 1208, 1248, 1261, 1283, 1286, 1312, 1320, 1323, 1324, 1328, 1345, 1364, 1378, 1384, 1391, 1393, 1407, 1431, 1460, 1461, 1465, 1467, 1474, 1476, 1481, 1483, 1492, 1507, 1509, 1522, 1622, 1662, 1769, 2919, 2995, 3020, 3021, 3030, 3032, 3037, 3047, 3049, 3059, 3094, 3100, 3104, 3106, 3113, 3120, 3124, 3125, 3164, 3188, 3206, 3228
Zero-point energy: 223.3 kcal/mol
Entropy at 298.15 K (vibrations below 60 cm^-1 counted as 60): 637.3 J/(mol K)
Rotational constants (GHz): 0.512, 0.145, 0.138

CC(C)c1cnccc1Cc1ccccc1, C15H17N:

Frequencies (harmonic, cm-1): 28, 44, 59, 65, 115, 173, 199, 228, 246, 256, 265, 314, 338, 382, 410, 460, 473, 488, 543, 565, 609, 627, 637, 710, 742, 756, 773, 825, 849, 860, 868, 912, 920, 933, 950, 956, 975, 989, 992, 1006, 1019, 1050, 1060, 1094, 1102, 1140, 1148, 1173, 1185, 1201, 1209, 1222, 1229, 1260, 1267, 1310, 1337, 1345, 1349, 1370, 1382, 1402, 1423, 1446, 1484, 1492, 1492, 1497, 1511, 1512, 1530, 1533, 1607, 1632, 1639, 1653, 3029, 3036, 3040, 3069, 3083, 3105, 3113, 3116, 3118, 3163, 3166, 3169, 3175, 3187, 3187, 3196, 3208
Zero-point energy: 177.3 kcal/mol
Entropy at 298.15 K (vibrations below 60 cm^-1 counted as 60): 499.9 J/(mol K)
Rotational constants (GHz): 0.862, 0.394, 0.329

CC(=O)NCC[N+](=O)[O-], C4H8N2O3:

Frequencies (harmonic, cm-1): 28, 46, 59, 79, 137, 216, 331, 369, 441, 456, 556, 589, 609, 643, 675, 848, 900, 944, 997, 1020, 1062, 1115, 1156, 1252, 1281, 1317, 1374, 1403, 1408, 1426, 1467, 1476, 1480, 1494, 1549, 1614, 1745, 3060, 3089, 3097, 3142, 3150, 3155, 3170, 3661
Zero-point energy: 84.5 kcal/mol
Entropy at 298.15 K (vibrations below 60 cm^-1 counted as 60): 414.6 J/(mol K)
Rotational constants (GHz): 3.023, 0.918, 0.885